**Computed conformers (isolated molecules, atoms numbered as in the SMILES, hydrogens last, ±0.004 eV)**

**N=CCc1ccc(F)cc1**

conformer: shape | ΔE (eV)
1: N1-C2-C3-C4 116°; C2-C3-C4-C5 -71° | 0.000
2: N1-C2-C3-C4 -1°; C2-C3-C4-C5 90° | 0.004
3: N1-C2-C3-C4 120°; C2-C3-C4-C5 113° | 0.052
4: N1-C2-C3-C4 3°; C2-C3-C4-C5 -72° | 0.061

**N=CCc1ccco1**

1: N1-C2-C3-C4 127°; C2-C3-C4-C5 -106° | 0.000
2: N1-C2-C3-C4 -7°; C2-C3-C4-C5 98° | 0.001
3: N1-C2-C3-C4 129°; C2-C3-C4-C5 113° | 0.005
4: N1-C2-C3-C4 125°; C2-C3-C4-C5 112° | 0.038
5: N1-C2-C3-C4 -128°; C2-C3-C4-C5 108° | 0.050

**N=CCc1cccs1**

1: N1-C2-C3-C4 -2°; C2-C3-C4-C5 88° | 0.000
2: N1-C2-C3-C4 124°; C2-C3-C4-C5 113° | 0.003
3: N1-C2-C3-C4 119°; C2-C3-C4-C5 -57° | 0.014
4: N1-C2-C3-C4 125°; C2-C3-C4-C5 115° | 0.049

**C#C/C(CC(F)F)=N/O**

1: C2-C3-C4-C5 102°; C3-C4-C5-F6 179°; C3-N8-O9-H14 -178° | 0.000
2: C2-C3-C4-C5 85°; C3-C4-C5-F6 -62°; C3-N8-O9-H14 180° | 0.080

**C#C/C(CC=C)=N/O**

1: C2-C3-C4-C5 93°; C3-C4-C5-C6 -116°; C3-N7-O8-H15 -178° | 0.000
2: C2-C3-C4-C5 88°; C3-C4-C5-C6 7°; C3-N7-O8-H15 -179° | 0.016
3: C2-C3-C4-C5 79°; C3-C4-C5-C6 119°; C3-N7-O8-H15 -180° | 0.020
4: C2-C3-C4-C5 84°; C3-C4-C5-C6 115°; C3-N7-O8-H15 -179° | 0.021
5: C2-C3-C4-C5 0°; C3-C4-C5-C6 -124°; C3-N7-O8-H15 180° | 0.026

**C#C/C(CCCl)=N/O**

1: C2-C3-C4-C5 97°; C3-C4-C5-Cl6 -178°; C3-N7-O8-H14 -178° | 0.000
2: C2-C3-C4-C5 -105°; C3-C4-C5-Cl6 64°; C3-N7-O8-H14 178° | 0.022